**Calculated isomers of C4H8O2S3 (gas phase, 298.15 K, ±0.4 kcal/mol)**

isomer                     enthalpy above the lowest of these (kcal/mol)
COC(=O)CSSCS               12.3
O=C(O)CCSSCS               0.0
CS(=O)(=O)[C@@H]1CSCS1     23.5
C[S@@](=O)COC(=S)CS        48.3
C[S@@](=O)CC(=O)SCS        33.2
C[S@](=O)C(=S)C[S@@](C)=O  62.9